Computed geometry (isolated molecules, Å, at the energy minimum)

22
C6H9NO6
C 1.789 2.993 1.577
H 0.446 0.186 -0.792
H 1.795 3.085 2.662
O 0.452 -2.832 -1.077
H -3.181 -2.203 -1.785
C 0.919 -1.874 -0.529
C 0.086 -0.631 -0.168
C 1.669 1.546 1.218
H -3.697 -0.509 -1.650
O 2.560 0.846 0.806
N 0.317 -0.314 1.239
O 2.200 -1.777 -0.195
H 2.357 -0.941 0.285
O -2.185 -1.113 0.411
C -1.381 -0.883 -0.457
H 2.715 3.385 1.174
C -2.984 -1.186 -2.112
H -0.549 -0.519 1.733
O -1.644 -0.814 -1.752
H -3.023 -1.113 -3.192
H 0.936 3.551 1.198
O 0.403 1.115 1.403

Structure: COC(=O)[C@@H](NOC(C)=O)C(=O)O

17
C4H7NO4S
H 2.682 -1.478 -0.531
H 3.074 -1.476 1.212
O 1.285 -0.662 0.764
S -1.224 2.758 0.396
C -0.887 0.107 0.245
H 3.177 0.033 0.258
C 2.651 -0.908 0.393
H 0.107 2.851 0.211
H -0.969 0.193 1.328
O -2.908 -0.980 -0.482
H -3.054 -0.019 -0.469
O 1.012 0.457 -1.168
O -1.118 -2.262 -0.148
C -1.629 -1.181 -0.157
N -1.524 1.260 -0.366
C 0.577 -0.009 -0.144
H -1.251 1.318 -1.342

Structure: COC(=O)[C@@H](NS)C(=O)O

26
C8H13NO4
H -3.009 1.679 1.572
H -2.802 -0.440 0.232
H 1.747 -0.835 3.752
O 1.573 -0.381 -2.494
H 2.093 -0.564 -4.427
H 1.623 -2.103 -3.654
H -2.495 2.493 0.083
H -1.265 -0.306 2.179
H 0.377 -0.927 -4.100
O -0.012 -1.759 -1.649
H -1.582 0.340 -0.789
H 1.802 0.423 -0.306
C 0.779 -0.853 -1.513
N 0.978 -0.152 -0.368
O 2.456 0.192 1.846
H -0.108 2.089 0.674
C -2.256 1.699 0.786
C -1.995 0.287 0.216
C -0.829 1.673 1.378
H -0.665 2.107 2.362
C 1.398 -1.044 -3.748
H 0.171 -1.677 0.774
C -0.872 0.134 1.261
O 1.057 -1.026 3.104
C 0.403 -0.615 0.870
C 1.434 -0.434 1.959

Structure: COC(=O)N[C@@H](C(=O)O)C1CCC1

21
C5H9NO5S
O 0.864 2.062 -1.263
H -1.247 -0.804 0.013
H 0.651 0.303 2.107
H 1.080 -0.247 -1.553
C 0.066 -0.565 2.397
C -0.242 -1.142 -0.252
N 0.574 -0.064 -0.698
O -0.723 1.553 0.265
H -0.523 3.603 -1.379
H -0.998 -0.345 2.359
C 0.150 1.225 -0.504
S 0.422 -1.916 1.286
H -1.050 -3.380 -0.029
O -0.583 -2.986 1.597
C 0.514 3.442 -1.101
O -0.939 -3.339 -1.008
H 0.663 3.750 -0.070
H 0.360 -0.911 3.385
H 1.178 3.985 -1.763
C -0.331 -2.215 -1.346
O 0.115 -2.010 -2.443

Structure: COC(=O)N[C@@H](C(=O)O)[S@@](C)=O

21
C5H9NO5S
H 2.184 -0.931 -0.686
C 2.201 -1.567 0.197
H -1.961 3.691 -0.695
H 3.214 -1.641 0.585
O -1.126 -2.311 -1.044
H 1.806 -2.558 -0.015
N -0.343 0.172 -0.511
S 1.227 -0.781 1.483
C -0.384 -0.737 0.581
H -0.577 -0.223 -1.410
O -0.789 2.144 -1.435
O -0.669 -3.101 0.984
C -0.626 1.492 -0.278
C -0.766 -2.131 0.090
O -0.692 1.987 0.821
C -1.058 3.543 -1.280
H -1.186 3.924 -2.286
H -0.224 4.033 -0.785
O 1.003 -1.813 2.549
H -0.159 -2.782 1.772
H -1.073 -0.411 1.364

Structure: COC(=O)N[C@@H](C(=O)O)[S@](C)=O

30
C11H13NO5
C -0.297 -0.528 -0.535
C -0.490 -1.556 0.386
O -1.048 1.275 -3.221
C -2.418 3.459 2.256
H 4.363 -2.458 -0.338
H 3.090 -0.598 -0.697
O -1.934 3.131 0.952
C -2.027 1.821 0.652
C 1.887 -1.904 0.532
O 2.881 -2.633 1.105
O -2.459 0.973 1.400
H -1.211 2.335 -1.162
H -1.858 2.920 3.016
C 0.999 -0.196 -0.908
H 4.454 -1.283 0.999
N -1.586 1.587 -0.605
C -1.382 0.300 -2.599
C 0.589 -2.241 0.917
H -1.534 -0.771 -4.116
H -1.494 -1.806 0.701
O -1.672 -0.878 -3.167
H -2.394 -0.305 -0.828
H -2.271 4.528 2.358
H 4.845 -2.992 1.287
H 0.451 -3.036 1.634
H -3.472 3.208 2.345
C 4.207 -2.313 0.733
C 2.096 -0.876 -0.384
H 1.169 0.604 -1.619
C -1.485 0.234 -1.092

Structure: COC(=O)N[C@@H](C(=O)O)c1ccc(OC)cc1